# Computed geometry (gas phase, Å, at the energy minimum)

27
C12H10N2O3
H -1.848 -1.267 -2.565
C 2.265 0.656 1.719
C -1.215 0.358 1.891
H -1.516 0.453 -2.872
C -1.280 -0.135 -0.824
H 2.658 1.241 -1.771
N -1.121 0.616 3.331
H -1.088 2.434 1.403
N 1.095 0.299 -2.622
C 2.274 -0.610 -0.627
H 2.244 1.166 2.651
O 0.541 -1.889 -3.048
C -1.341 -1.191 0.087
H 1.544 -1.418 -0.635
C -1.166 1.431 1.016
O -0.896 1.765 3.687
C 2.001 0.375 -1.738
C 2.281 0.066 0.669
C -1.312 -0.953 1.453
H -1.153 1.995 -1.048
C -1.215 -0.424 -2.301
H -1.350 -1.756 2.173
C 0.210 -0.788 -2.679
O -1.261 -0.332 4.088
C -1.201 1.173 -0.347
H 3.254 -1.056 -0.811
H -1.403 -2.208 -0.279
SMILES: C#CC/C=N\C(=O)Cc1ccc([N+](=O)[O-])cc1